Calculated enthalpies of homolysis (isolated molecules, 298.15 K, ±0.6 kcal/mol):

COC(=O)CS(=O)(=O)NCNC(C)=O:

bond	radicals formed	enthalpy of homolysis (kcal/mol)
C-S	[CH2]C(=O)OC + CC(=O)NCN[S](=O)=O	69.3
N-S	COC(=O)C[S](=O)=O + CC(=O)NC[NH]	80.1
C-N	COC(=O)CS([NH])(=O)=O + [CH2]NC(C)=O	89.7
C-C	COC(=O)CS(=O)(=O)NCN[C]=O + methyl radical, [CH3]	90.2
C-O	methyl radical, [CH3] + CC(=O)NCNS(=O)(=O)CC([O])=O	90.6
C-C	CO[C]=O + [CH2]S(=O)(=O)NCNC(C)=O	94.0
C-N	[CH2]NS(=O)(=O)CC(=O)OC + CC([NH])=O	95.4
C-H	COC(=O)CS(=O)(=O)N[CH]NC(C)=O + hydrogen atom, [H]	95.9
C-N	COC(=O)CS(=O)(=O)NC[NH] + acetyl radical, C[C]=O	97.8
C-H	COC(=O)[CH]S(=O)(=O)NCNC(C)=O + hydrogen atom, [H]	98.0
C-H	[CH2]C(=O)NCNS(=O)(=O)CC(=O)OC + hydrogen atom, [H]	99.3
C-H	[CH2]OC(=O)CS(=O)(=O)NCNC(C)=O + hydrogen atom, [H]	100.5
C-O	methoxy radical, C[O] + CC(=O)NCNS(=O)(=O)C[C]=O	101.6
N-H	COC(=O)CS(=O)(=O)[N]CNC(C)=O + hydrogen atom, [H]	108.7
N-H	COC(=O)CS(=O)(=O)NC[N]C(C)=O + hydrogen atom, [H]	110.9

COC(=O)CS(=O)(=O)NCO:

bond	radicals formed	enthalpy of homolysis (kcal/mol)
C-S	[CH2]C(=O)OC + O=[S](=O)NCO	71.1
N-S	COC(=O)C[S](=O)=O + [NH]CO	79.3
C-O	methyl radical, [CH3] + [O]C(=O)CS(=O)(=O)NCO	91.4
C-C	CO[C]=O + [CH2]S(=O)(=O)NCO	94.1
C-N	COC(=O)CS([NH])(=O)=O + [CH2]O	94.5
C-H	COC(=O)CS(=O)(=O)N[CH]O + hydrogen atom, [H]	95.2
C-O	[CH2]NS(=O)(=O)CC(=O)OC + hydroxyl radical, [OH]	95.4
C-H	COC(=O)[CH]S(=O)(=O)NCO + hydrogen atom, [H]	99.3
C-H	[CH2]OC(=O)CS(=O)(=O)NCO + hydrogen atom, [H]	100.6
C-O	methoxy radical, C[O] + O=[C]CS(=O)(=O)NCO	102.7
N-H	COC(=O)CS(=O)(=O)[N]CO + hydrogen atom, [H]	108.2
O-H	COC(=O)CS(=O)(=O)NC[O] + hydrogen atom, [H]	108.9

COC(=O)CS(=O)(=O)NCOC(C)=O:

bond	radicals formed	enthalpy of homolysis (kcal/mol)
C-S	[CH2]C(=O)OC + CC(=O)OCN[S](=O)=O	67.3
N-S	COC(=O)C[S](=O)=O + CC(=O)OC[NH]	77.9
C-O	[CH2]NS(=O)(=O)CC(=O)OC + CC([O])=O	86.3
C-O	methyl radical, [CH3] + CC(=O)OCNS(=O)(=O)CC([O])=O	87.9
C-C	CO[C]=O + [CH2]S(=O)(=O)NCOC(C)=O	91.8
C-N	COC(=O)CS([NH])(=O)=O + [CH2]OC(C)=O	93.4
C-C	COC(=O)CS(=O)(=O)NCO[C]=O + methyl radical, [CH3]	93.8
C-H	COC(=O)CS(=O)(=O)N[CH]OC(C)=O + hydrogen atom, [H]	97.8
C-H	COC(=O)[CH]S(=O)(=O)NCOC(C)=O + hydrogen atom, [H]	97.9
C-H	[CH2]C(=O)OCNS(=O)(=O)CC(=O)OC + hydrogen atom, [H]	98.8
C-O	COC(=O)CS(=O)(=O)NC[O] + acetyl radical, C[C]=O	99.8
C-H	[CH2]OC(=O)CS(=O)(=O)NCOC(C)=O + hydrogen atom, [H]	100.4
C-O	methoxy radical, C[O] + CC(=O)OCNS(=O)(=O)C[C]=O	101.4
N-H	COC(=O)CS(=O)(=O)[N]COC(C)=O + hydrogen atom, [H]	107.1